**Proton affinities (computed, isolated molecules, 298.15 K, ±0.4 kcal/mol)**

C#Cn1cncc1CN:

ion formed: atom, proton affinity (kcal/mol)
- C#Cn1c[nH+]cc1CN: N, 225.0
- C#Cn1cncc1C[NH3+]: N, 215.6

C#Cn1cncn1:

- C#Cn1c[nH+]cn1: N, 208.7
- C#Cn1cnc[nH+]1: N, 199.5

C#Cn1cnnn1:

- C#Cn1c[nH+]nn1: N, 199.4
- C#Cn1cn[nH+]n1: N, 198.2
- C#Cn1cnn[nH+]1: N, 184.0

C#Cn1ncc(O)n1:

- C#Cn1nc(O)c[nH+]1: N, 197.5
- C#Cn1ncc(O)[nH+]1: N, 197.3
- C#Cn1ncc([OH2+])n1: O, 160.9